## Proton affinities of COC(=O)COc1cccc(S(C)(=O)=O)c1, calculated (isolated molecules, 298.15 K, ±0.6 kcal/mol)

| ion formed | atom | proton affinity (kcal/mol) |
| --- | --- | --- |
| COC(=O)COc1cccc(S(C)(=O)=[OH+])c1 | O | 201.8 |
| COC(=[OH+])COc1cccc(S(C)(=O)=O)c1 | O | 197.6 |
| COC(=O)C[OH+]c1cccc(S(C)(=O)=O)c1 | O | 190.7 |
| C[OH+]C(=O)COc1cccc(S(C)(=O)=O)c1 | O | 179.5 |